## Bonds broken and formed, computed (isolated molecules, 298.15 K, bond dissociation enthalpies in kcal/mol, machine-learned potential, ±0.6 kcal/mol)

CC(C)c1cc(S(C)(=O)=O)cnc1Cl + ClCl -> CC(C)c1cc(S(C)(=O)=O)c(Cl)nc1Cl + Cl: ΔH -26.7 kcal/mol
  broken: C-H in CC(C)c1cc(S(C)(=O)=O)cnc1Cl 109.6, Cl-Cl in ClCl 57.8
  formed: C-Cl in CC(C)c1cc(S(C)(=O)=O)c(Cl)nc1Cl 91.1, H-Cl in Cl 103.0